Bond lengths and angles of O=C(O)CSC(=O)C[SiH3], calculated (gas phase, atoms numbered as in the SMILES, hydrogens last)

bond	length (Å)
O1=C2	1.198
C2-O3	1.347
C2-C4	1.512
C4-S5	1.788
S5-C6	1.783
C6=O7	1.207
C6-C8	1.494
C8-Si9	1.892

angle	value (degrees)
O1-C2-O3	123.4
O1-C2-C4	126.8
O3-C2-C4	109.8
C2-C4-S5	113.0
C4-S5-C6	97.3
S5-C6-O7	122.0
S5-C6-C8	113.5
O7-C6-C8	124.5
C6-C8-Si9	110.3